Conformers (computed, gas phase, atoms numbered as in the SMILES, hydrogens last, machine-learned potential, ±0.1 kcal/mol)

COC(=O)C[C@@]1(NO)[C@H](Cl)C[C@@H](F)C[C@H]1Cl

conformer	shape	ΔE (kcal/mol)
1	C1-O2-C3-O4 -3°; O2-C3-C5-C6 -81°; C3-C5-C6-N7 -61°; C5-C6-N7-O8 75°; C6-N7-O8-H23 -114°; C5 on C6 axial; N7 on C6 equatorial; Cl10 on C9 axial; F13 on C12 equatorial; Cl16 on C15 equatorial	0.00
2	C1-O2-C3-O4 3°; O2-C3-C5-C6 104°; C3-C5-C6-N7 -51°; C5-C6-N7-O8 -155°; C6-N7-O8-H23 -103°; C5 on C6 axial; N7 on C6 equatorial; Cl10 on C9 axial; F13 on C12 equatorial; Cl16 on C15 equatorial	0.60
3	C1-O2-C3-O4 1°; O2-C3-C5-C6 156°; C3-C5-C6-N7 -46°; C5-C6-N7-O8 -27°; C6-N7-O8-H23 -104°; C5 on C6 axial; N7 on C6 equatorial; Cl10 on C9 axial; F13 on C12 equatorial; Cl16 on C15 equatorial	0.83
4	C1-O2-C3-O4 -3°; O2-C3-C5-C6 -103°; C3-C5-C6-N7 -70°; C5-C6-N7-O8 173°; C6-N7-O8-H23 131°	4.49

COC(=O)C[C@H]1CC[C@@H](/C=N/O)S1

conformer	shape	ΔE (kcal/mol)
1	C1-O2-C3-O4 1°; O2-C3-C5-C6 -173°; C3-C5-C6-C7 72°; C8-C9-C10-N11 -126°; C10-N11-O12-H26 179°	0.00
2	C1-O2-C3-O4 1°; O2-C3-C5-C6 -167°; C3-C5-C6-C7 71°; C8-C9-C10-N11 -125°; C10-N11-O12-H26 179°	0.01
3	C1-O2-C3-O4 1°; O2-C3-C5-C6 -172°; C3-C5-C6-C7 68°; C8-C9-C10-N11 -127°; C10-N11-O12-H26 180°	0.16
4	C1-O2-C3-O4 0°; O2-C3-C5-C6 78°; C3-C5-C6-C7 67°; C8-C9-C10-N11 -126°; C10-N11-O12-H26 179°	0.48
5	C1-O2-C3-O4 1°; O2-C3-C5-C6 -168°; C3-C5-C6-C7 69°; C8-C9-C10-N11 -7°; C10-N11-O12-H26 179°	0.52